Enthalpies of homolysis of C[Si](C)(C)CC=C=CCN, computed (isolated molecules, 298.15 K, ±0.02 eV)

bond	radicals formed	enthalpy of homolysis (eV)
C-Si	[CH3] + C[Si](C)CC=C=CCN	4.037
C-Si	C[Si](C)C + [CH2]C=C=CCN	3.420
C-C	[CH2][Si](C)(C)C + [CH]=C=CCN	3.387
C-C	[CH]=C=CC[Si](C)(C)C + [CH2]N	3.079
C-N	[CH2]C=C=CC[Si](C)(C)C + [NH2]	3.180
C-H	[CH2][Si](C)(C)CC=C=CCN + [H]	4.395
C-H	C[Si](C)(C)[CH]C=C=CCN + [H]	3.766
C-H	C[Si](C)(C)C[C]=C=CCN + [H]	3.736
C-H	C[Si](C)(C)CC=C=[C]CN + [H]	3.787
C-H	C[Si](C)(C)CC=C=C[CH]N + [H]	3.429
N-H	C[Si](C)(C)CC=C=CC[NH] + [H]	4.364